Conformers, calculated (gas phase, atoms numbered as in the SMILES, hydrogens last, ±0.1 kcal/mol):

**CC#C/C=C/c1cccc(NC(C)=O)c1**

{"conformer": "1", "shape": "C4-C5-C6-C7 -178°; C9-C10-N11-C12 176°; C10-N11-C12-C13 -176°", "delta_e_kcal_per_mol": 0.00}
{"conformer": "2", "shape": "C4-C5-C6-C7 -4°; C9-C10-N11-C12 1°; C10-N11-C12-C13 178°", "delta_e_kcal_per_mol": 0.33}
{"conformer": "3", "shape": "C4-C5-C6-C7 2°; C9-C10-N11-C12 4°; C10-N11-C12-C13 176°", "delta_e_kcal_per_mol": 0.34}
{"conformer": "4", "shape": "C4-C5-C6-C7 3°; C9-C10-N11-C12 175°; C10-N11-C12-C13 -176°", "delta_e_kcal_per_mol": 0.34}
{"conformer": "5", "shape": "C4-C5-C6-C7 -172°; C9-C10-N11-C12 5°; C10-N11-C12-C13 175°", "delta_e_kcal_per_mol": 0.41}

**CC#C/C=C\c1cccc([Si](C)(C)C)c1**

{"conformer": "1", "shape": "C4-C5-C6-C7 -163°; C9-C10-Si11-C12 17°", "delta_e_kcal_per_mol": 0.00}
{"conformer": "2", "shape": "C4-C5-C6-C7 -166°; C9-C10-Si11-C12 -155°", "delta_e_kcal_per_mol": 0.14}
{"conformer": "3", "shape": "C4-C5-C6-C7 -11°; C9-C10-Si11-C12 -129°", "delta_e_kcal_per_mol": 0.53}
{"conformer": "4", "shape": "C4-C5-C6-C7 -13°; C9-C10-Si11-C12 -126°", "delta_e_kcal_per_mol": 0.54}
{"conformer": "5", "shape": "C4-C5-C6-C7 -6°; C9-C10-Si11-C12 -82°", "delta_e_kcal_per_mol": 0.59}